Geometry (computed, isolated molecules, Å, at the energy minimum)

36
C14H15FN4O2
H 0.8098 4.0709 2.4120
H -0.9858 2.1171 -0.1826
H 1.4614 0.9363 -2.6858
C 0.4618 -0.7704 -1.9265
H 1.6161 3.6149 0.9082
C 1.5059 -1.6129 -1.5513
O 0.8328 -3.5396 2.0536
O -0.3206 4.3272 0.6868
H -0.2669 1.1490 -2.4253
C 0.1499 2.1980 1.6226
C -0.2320 1.4988 0.3088
H -0.0493 5.2439 0.6250
H 1.9875 -3.6677 -1.1248
H -2.8482 0.7745 -0.0434
C 0.9592 1.3813 -0.6512
F 1.0447 -0.8345 1.4690
H -0.7315 2.2306 2.2658
C 0.6566 3.6123 1.4322
C -0.8917 0.1797 0.6145
H 0.9141 1.6184 2.1439
C -0.9039 -2.5833 -2.0715
N 0.0146 -3.4679 -1.6871
C -0.2440 -0.9128 1.1477
H 2.4911 -1.2269 -1.3312
H 1.3074 2.3937 -0.8566
N -2.2430 -2.2081 1.0466
H 1.7819 0.8555 -0.1629
H -1.8907 -2.9728 -2.2841
C 1.2274 -2.9641 -1.4382
N -0.7497 -1.2648 -2.2067
N -2.9125 -1.1631 0.5876
C -2.2514 -0.0293 0.3677
C -0.3328 -3.3897 1.7810
C 0.6403 0.7205 -1.9993
H -1.0689 -4.2058 1.8342
C -0.9397 -2.1091 1.3215
SMILES: O=Cc1nncc([C@@H](CCO)CCc2ccncn2)c1F

43
C15H19F2N3O4
C 0.0044 -1.1879 -2.2502
F 4.6302 -2.2022 5.6123
H -0.8215 -1.8524 -2.5038
H 0.4071 -0.7496 -3.1596
H -0.8530 1.0635 -4.3986
H -0.9584 1.3596 0.8914
N 2.5086 -1.9090 2.0740
C -1.6524 0.7468 -1.8121
C 0.1115 -1.4400 2.1464
N -2.5958 -2.6065 -0.2867
H -0.5376 2.7966 -4.4038
H -2.8002 2.0900 -0.4993
O -0.5546 2.8505 -1.5977
H 1.1141 -1.1204 0.4110
H 4.4020 -4.0181 4.8477
C -1.8515 -1.7430 -0.0918
C 1.5731 -2.3715 4.0844
C -0.4558 1.8854 -3.8033
O 3.4758 -2.3895 2.9341
F 3.0414 -3.5705 6.2329
H 0.8343 -2.4774 4.8555
H -0.1020 4.7530 -1.0916
C 3.7956 -3.1788 5.1844
H 0.7936 -1.7955 -1.8032
C -1.2740 2.0411 -2.5225
H -2.2117 2.5484 -2.7846
O 0.9015 1.5997 -3.5315
C -2.5285 1.0381 -0.5665
H -0.1664 4.4795 -2.8429
C -0.4594 -0.0943 -1.3033
H -2.2760 0.3479 1.5169
C -1.6953 0.5979 0.6344
H -1.6723 4.5681 -1.9031
C 2.8943 -2.6510 4.1200
H -3.4489 0.4571 -0.6132
O -0.9239 -1.4608 2.7824
H 1.1386 2.1414 -2.7721
H -2.2204 0.1495 -2.5294
C 1.3920 -1.9007 2.7584
N 0.2239 -1.0066 0.8694
C -0.9214 -0.6031 0.0812
H 0.3706 0.5804 -1.0812
C -0.6317 4.2344 -1.8851
SMILES: CO[C@@H](CO)[C@@H]1CC[C@](C#N)(NC(=O)c2cc(C(F)F)on2)[C@H]1C

43
C15H19F2N3O4
C -0.6027 -4.7664 3.4216
H -0.7419 2.5691 -4.9454
H -0.0785 -6.7746 4.0209
H 1.3842 2.5189 -0.6405
C -0.8639 -6.0341 4.1623
C -0.1609 -1.3325 2.3619
C -0.7173 2.4183 -0.1286
H 1.9365 -0.0503 -2.4038
H 0.4973 4.0937 -3.8194
C 1.9056 -0.0952 -1.3162
O -0.8555 4.5082 -2.3125
O -0.8179 1.8052 -3.0051
C -0.6408 -3.4631 3.7756
H 0.3695 -1.7006 0.4390
H -1.7049 1.1049 -4.6781
H 2.7801 0.4246 -0.9243
H 0.0695 1.0079 -4.6990
C -0.7881 1.6199 -4.4069
H -1.6359 2.3570 -0.7076
C -0.7506 1.3782 1.0122
N 0.1418 -0.9690 1.0936
O -0.2545 -4.9058 2.1283
H -0.6643 1.8153 2.0017
N -0.0594 -3.6482 1.5941
C 1.6388 0.8742 1.4261
H 1.2348 1.9923 -3.0179
H 1.1634 4.3834 -2.2141
H -0.6323 3.4366 0.2388
H -1.6699 0.7954 0.9908
N 2.6102 1.2647 1.9174
O -0.3313 -0.5555 3.2803
C 0.3442 3.9069 -2.7515
F -2.0338 -6.5782 3.7513
H 1.9910 -1.1470 -1.0383
C 0.6251 0.5274 -0.7904
C 0.3653 2.4053 -2.4893
H -0.8723 -3.0227 4.7264
H -0.2442 0.0378 -1.2410
C 0.4778 2.0339 -1.0191
F -0.9759 -5.7523 5.4772
H -1.5664 3.9139 -2.5704
C 0.4176 0.4068 0.7309
C -0.2893 -2.8044 2.5692
SMILES: CO[C@@H](CO)[C@H]1CC[C@@](C#N)(NC(=O)c2cc(C(F)F)on2)[C@@H]1C

37
C9H20N4O3S
H 2.4394 1.1700 -5.1940
H -3.4691 -0.9353 1.8309
H -2.3757 1.6030 0.1510
C 0.4864 -0.0889 1.0151
H 1.0859 0.7649 1.3402
H -1.7555 -1.1166 3.4964
H -1.4335 -1.6865 1.3482
H -1.4960 0.1840 -1.6526
N -3.1538 -0.7315 0.8881
H -1.4286 0.2031 4.6045
S 2.6258 -0.8913 -0.3638
C -1.3080 1.3898 0.1135
H 3.3540 -0.9151 -2.4785
C 0.8903 -0.4689 -0.4112
N 1.7132 1.0306 -3.4807
H -0.7785 2.2926 0.4303
H -1.0916 1.8660 -1.9762
C 0.9158 0.3002 -2.8096
O 3.3654 0.3258 -0.2354
H 0.4551 -0.5764 -3.2615
H 1.1978 1.5303 -1.1234
H 0.3798 -1.3840 -0.7148
C 0.5900 0.6655 -1.3987
N -1.7460 -0.9266 0.7520
C -1.1392 -0.2280 3.6476
N 2.9026 -1.5567 -1.8417
C -1.3255 0.7897 2.5293
C -0.8981 1.0287 -1.3046
H -2.3603 1.1390 2.5186
H -0.1040 -0.5548 3.7349
H 0.7202 -0.9204 1.6814
C -0.9936 0.2828 1.1176
H 3.3915 -2.4345 -1.7404
H -3.6109 -1.3781 0.2621
O 1.8712 0.5154 -4.7820
H -0.7073 1.6678 2.7287
O 2.7908 -1.9559 0.5788
SMILES: CC[C@@]1(NN)CC[C@H](/C=N/O)[C@@H](S(N)(=O)=O)C1

41
C12H20FN7O
F -1.4409 0.0046 -1.2212
C 2.6219 -2.0913 2.1978
H -2.4752 1.8247 -4.7213
N 1.2321 -0.5736 2.5702
N 3.5446 -2.8929 1.5876
C -3.3788 0.8772 -3.0266
C 0.3210 0.4920 2.3694
C -2.2226 1.1705 -0.9619
H 4.7506 -4.5611 1.8290
H -0.6531 2.6955 1.4534
N 1.9451 -1.1527 1.5524
C -2.1341 1.3970 0.5281
H -4.0217 0.3072 -1.1515
H -3.1504 2.9443 -3.5451
H 0.1492 3.2999 -0.6009
C -0.6896 1.9195 0.6902
H -0.5858 1.3073 -3.1598
C 1.4981 -1.2032 3.7303
N 0.2464 0.8872 1.0944
N -0.2875 2.3919 -0.6371
N -3.4884 1.0579 -1.5688
C -2.5835 2.0170 -3.6540
C 3.5521 -2.8661 0.1399
H 1.0319 -0.9143 4.6553
H 2.6686 -3.3547 -0.2860
O -0.2943 0.9577 3.3084
C -1.4524 2.3568 -1.5143
H -2.8485 2.1673 0.8140
H 3.0148 -4.9161 1.9284
H 4.4440 -3.3811 -0.2096
H 0.7291 0.3639 0.3807
H -4.3883 0.8613 -3.4335
C -1.2092 2.1865 -2.9976
H 3.5740 -1.8371 -0.2067
C 3.7931 -4.1897 2.1882
H -2.1071 3.2260 -1.3687
H -0.6891 3.0503 -3.4129
N 2.3666 -2.1676 3.5466
H -2.8993 -0.0757 -3.2708
H -2.3129 0.5012 1.1168
H 3.8297 -4.0874 3.2670
SMILES: CN(C)c1ncn(C(=O)N[C@@H]2C[C@@]3(F)NCCC[C@@H]3N2)n1

41
C12H20FN7O
H 0.8151 3.0804 -2.3284
H -1.1447 2.7856 1.6415
H -2.6361 -4.3804 -3.0162
C 0.7820 2.8432 0.6071
N -1.1187 -3.8407 0.4196
C 0.8928 2.1572 -1.7508
F 1.0826 4.1958 0.3359
H -0.3124 -3.6954 2.3968
H -0.5060 0.4494 0.7751
H 3.5101 0.7759 0.0351
C 2.0877 2.0955 0.9662
H 0.1884 3.5586 2.5331
C 2.3624 1.8418 -1.4653
C -2.2473 -1.8071 -2.4213
N 0.1296 2.2414 -0.4973
N 1.8074 1.5068 2.2797
C -1.3568 -2.7958 -0.4408
H 2.8739 2.8465 1.0629
H 2.9367 2.7689 -1.4143
H 2.2687 0.6220 2.4397
H -0.7731 2.6705 -0.6482
H 0.4482 1.3540 -2.3391
H -3.6377 -4.0620 -1.5860
O 0.3577 -1.2673 3.2659
C 0.3726 1.4279 2.4621
H 1.8359 0.2406 -0.1144
H -2.4045 -2.0656 -3.4658
H 0.1374 1.3195 3.5168
C -0.0792 2.7490 1.8594
N -1.0677 -1.5960 0.0422
C -2.6102 -4.1834 -1.9467
N -0.5870 -1.9058 1.2889
C -0.6366 -3.2381 1.4791
N -0.2811 0.3263 1.7551
N -1.8119 -2.9934 -1.7143
C -0.1216 -0.9284 2.2038
C 2.4880 1.1166 -0.1328
H 2.7735 1.2533 -2.2835
H -2.1582 -5.0267 -1.4367
H -1.4813 -1.0394 -2.3536
H -3.1786 -1.4013 -2.0105
SMILES: CN(C)c1ncn(C(=O)N[C@@H]2C[C@]3(F)NCCC[C@@H]3N2)n1